**Computed bond strengths of CCC1CC(C2CC2)CCC1=O (isolated molecules, 298.15 K, ±0.02 eV)**

| bond | radicals formed | bond dissociation enthalpy (eV) |
| --- | --- | --- |
| C-H | CCC1CC(C2[CH]C2)CCC1=O + hydrogen atom ([H]) | 4.720 |
| C-H | CCC1CC([C]2CC2)CCC1=O + hydrogen atom ([H]) | 4.611 |
| C-H | [CH2]CC1CC(C2CC2)CCC1=O + hydrogen atom ([H]) | 4.401 |
| C-H | CCC1[CH]C(C2CC2)CCC1=O + hydrogen atom ([H]) | 4.301 |
| C-H | CCC1CC(C2CC2)[CH]CC1=O + hydrogen atom ([H]) | 4.293 |
| C-H | C[CH]C1CC(C2CC2)CCC1=O + hydrogen atom ([H]) | 4.284 |
| C-C | CCC1C[CH]CCC1=O + [CH]1CC1 | 4.268 |
| C-H | CCC1C[C](C2CC2)CCC1=O + hydrogen atom ([H]) | 4.178 |
| C-H | CCC1CC(C2CC2)C[CH]C1=O + hydrogen atom ([H]) | 3.986 |
| C-C | methyl radical ([CH3]) + [CH2]C1CC(C2CC2)CCC1=O | 3.889 |
| C-H | CC[C]1CC(C2CC2)CCC1=O + hydrogen atom ([H]) | 3.805 |
| C-C | ethyl radical ([CH2]C) + O=C1[CH]CC(C2CC2)CC1 | 3.480 |